**Computed conformers (isolated molecules, atoms numbered as in the SMILES, hydrogens last, machine-learned potential, ±0.4 kJ/mol)**

**Nc1nc2c([nH]1)S[C@@H](OC(=O)c1cccs1)C2**

conformer: shape | relative energy (kJ/mol)
1: H18-N1-C2-N3 122°; S7-C8-O9-C10 -74°; C8-O9-C10-O11 -2°; O9-C10-C12-C13 177° | 0.0
2: H18-N1-C2-N3 -125°; S7-C8-O9-C10 -73°; C8-O9-C10-O11 -4°; O9-C10-C12-C13 -2° | 0.0
3: H18-N1-C2-N3 -123°; S7-C8-O9-C10 -156°; C8-O9-C10-O11 0°; O9-C10-C12-C13 0° | 6.7
4: H18-N1-C2-N3 121°; S7-C8-O9-C10 -156°; C8-O9-C10-O11 -1°; O9-C10-C12-C13 179° | 6.9

**Nc1nc2c(c3nc(CNc4nnsn4)ncc13)CCCC2**

1: H23-N1-C2-N3 -150°; N7-C8-C9-N10 -3°; C8-C9-N10-C11 173°; C9-N10-C11-N12 -174° | 0.0
2: H23-N1-C2-N3 -149°; N7-C8-C9-N10 0°; C8-C9-N10-C11 64°; C9-N10-C11-N12 -156° | 0.4
3: H23-N1-C2-N3 -150°; N7-C8-C9-N10 4°; C8-C9-N10-C11 -173°; C9-N10-C11-N12 -8° | 4.3
4: H23-N1-C2-N3 -14°; N7-C8-C9-N10 -151°; C8-C9-N10-C11 61°; C9-N10-C11-N12 -163° | 6.3

**Nc1nc2c(cc1/C=N\O)[C@@H](C(=O)Oc1nnn[nH]1)C[C@@H](Cl)C2**

1: H24-N1-C2-N3 13°; C6-C7-C8-N9 -138°; C8-N9-O10-H28 176°; C5-C11-C12-O13 -12°; C11-C12-O14-C15 -179°; hydrogen bond N1-H···O10 1.96 Å | 0.0
2: H24-N1-C2-N3 -148°; C6-C7-C8-N9 33°; C8-N9-O10-H28 177°; C5-C11-C12-O13 -10°; C11-C12-O14-C15 -179° | 2.7
3: H24-N1-C2-N3 -149°; C6-C7-C8-N9 138°; C8-N9-O10-H28 -176°; C5-C11-C12-O13 92°; C11-C12-O14-C15 173°; hydrogen bond N1-H···O10 1.97 Å | 3.6
4: H24-N1-C2-N3 -12°; C6-C7-C8-N9 137°; C8-N9-O10-H28 -176°; C5-C11-C12-O13 22°; C11-C12-O14-C15 -176°; hydrogen bond N1-H···O10 1.97 Å | 4.5
5: H24-N1-C2-N3 17°; C6-C7-C8-N9 33°; C8-N9-O10-H28 176°; C5-C11-C12-O13 33°; C11-C12-O14-C15 -176° | 11.4